## Calculated enthalpies of isomers of C16H29NO3S (isolated molecules, 298.15 K, machine-learned potential, ±4 kJ/mol)

{"isomer": "CC(C)(C)[C@H]1CC[C@H]2[C@@H](C1)C[C@H](C(=O)COCN)[C@]2(O)S", "enthalpy_above_the_lowest_of_these_kj_per_mol": 0}
{"isomer": "O=S(=O)(N[C@H]1CCCO1)[C@H]1CCCCC[C@@H]2CCCC[C@H]21", "enthalpy_above_the_lowest_of_these_kj_per_mol": 24}
{"isomer": "CS(=O)(=O)[C@]12CCC[C@H]3NCCC[C@H]3[C@@H]1CCCOCC2", "enthalpy_above_the_lowest_of_these_kj_per_mol": 117}
{"isomer": "CCO[C@]12[C@@H](/C=N\\O)CCCC[C@@H]1[C@@H](C(C)C)CS[C@H]2O", "enthalpy_above_the_lowest_of_these_kj_per_mol": 201}